Computed bond lengths and angles of CC(C)(C)[C@@H]1C[C@H](/N=N/c2cnc(O)c(S(=O)(=O)CC(F)F)n2)C1 (isolated molecules, atoms numbered as in the SMILES, hydrogens last)

bond: length (Å)
C1-C2: 1.527
C2-C3: 1.527
C2-C4: 1.528
C2-C5: 1.527
C5-C6: 1.547
C6-C7: 1.542
C7-N8: 1.449
N8=N9: 1.247
N9-C10: 1.426
C10:C11: 1.403
C11:N12: 1.323
N12:C13: 1.333
C13-O14: 1.325
C13:C15: 1.405
C15-S16: 1.770
S16=O17: 1.447
S16=O18: 1.425
S16-C19: 1.776
C19-C20: 1.510
C20-F21: 1.357
C20-F22: 1.354
C15:N23: 1.326
C7-C24: 1.542
C24-C5: 1.547
N23:C10: 1.320

angle: value (degrees)
C1-C2-C3: 109.0
C1-C2-C4: 109.1
C1-C2-C5: 112.5
C3-C2-C4: 109.7
C3-C2-C5: 108.3
C4-C2-C5: 108.2
C2-C5-C6: 121.0
C2-C5-C24: 121.2
C6-C5-C24: 87.9
C5-C6-C7: 88.0
C6-C7-N8: 115.0
C6-C7-C24: 88.2
N8-C7-C24: 115.1
C7-N8-N9: 112.8